Isomers, computed (isolated molecules, 298.15 K, ±0.4 kcal/mol)

**C8H12O3S**

isomer                                     enthalpy above the lowest of these (kcal/mol)
CS[C@@H]1C[C@@H](C(=O)O)CCC1=O             0.0
COC(=O)[C@@H]1CCC(=O)[C@@H](S)C1           9.5
COC(=O)[C@@H]1CC[C@@H](SC)C1=O             13.7
C=C[C@@H]1CC[C@H](S(C)(=O)=O)C1=O          35.9
C[S@@](=O)[C@@H]1CC[C@@H]([C@@H]2CO2)C1=O  61.7

**C9H11N5O2S**

isomer                               enthalpy above the lowest of these (kcal/mol)
CN[C@@H](S[C@H]1CCc2ocnc21)c1nnon1   0.0
CN[C@@H](S[C@@H]1CCc2ocnc21)c1nnon1  0.4